**Conformers, calculated (isolated molecules, atoms numbered as in the SMILES, hydrogens last, ±0.1 kcal/mol)**

C#CCC(=O)C(=O)CC(F)F:

conformer	shape	energy above the lowest (kcal/mol)
1	C2-C3-C4-O5 -1°; C3-C4-C6-O7 3°; C4-C6-C8-C9 166°; C6-C8-C9-F10 -71°	0.00
2	C2-C3-C4-O5 109°; C3-C4-C6-O7 -17°; C4-C6-C8-C9 165°; C6-C8-C9-F10 -71°	0.13
3	C2-C3-C4-O5 111°; C3-C4-C6-O7 -19°; C4-C6-C8-C9 -172°; C6-C8-C9-F10 -171°	0.21
4	C2-C3-C4-O5 0°; C3-C4-C6-O7 8°; C4-C6-C8-C9 57°; C6-C8-C9-F10 166°	0.22

CC(=O)C(=O)CC(=O)CC#N:

conformer	shape	energy above the lowest (kcal/mol)
1	C1-C2-C4-O5 6°; C2-C4-C6-C7 56°; C4-C6-C7-O8 40°; C6-C7-C9-C10 -40°	0.00
2	C1-C2-C4-O5 8°; C2-C4-C6-C7 168°; C4-C6-C7-O8 123°; C6-C7-C9-C10 -19°	0.27
3	C1-C2-C4-O5 6°; C2-C4-C6-C7 170°; C4-C6-C7-O8 122°; C6-C7-C9-C10 -20°	0.28
4	C1-C2-C4-O5 2°; C2-C4-C6-C7 -51°; C4-C6-C7-O8 -58°; C6-C7-C9-C10 -3°	0.67